# Conformers (computed, isolated molecules, atoms numbered as in the SMILES, hydrogens last, ±0.4 kJ/mol)

## OCCc1cc(CBr)sc1/C=N/[C@@H]1C[C@H](B(O)O)c2cocc21

| conformer | shape | ΔE (kJ/mol) |
| --- | --- | --- |
| 1 | H24-O1-C2-C3 -98°; O1-C2-C3-C4 176°; C2-C3-C4-C5 102°; C5-C6-C7-Br8 101°; S9-C10-C11-N12 -19°; hydrogen bond O18-H···N12 1.95 Å | 0.0 |
| 2 | H24-O1-C2-C3 41°; O1-C2-C3-C4 -49°; C2-C3-C4-C5 116°; C5-C6-C7-Br8 -95°; S9-C10-C11-N12 -14°; hydrogen bond O18-H···O1 2.11 Å | 8.0 |
| 3 | H24-O1-C2-C3 33°; O1-C2-C3-C4 -47°; C2-C3-C4-C5 114°; C5-C6-C7-Br8 -94°; S9-C10-C11-N12 -5°; hydrogen bond O18-H···O1 2.03 Å | 8.2 |
| 4 | H24-O1-C2-C3 -178°; O1-C2-C3-C4 179°; C2-C3-C4-C5 -93°; C5-C6-C7-Br8 -98°; S9-C10-C11-N12 0° | 22.7 |
| 5 | H24-O1-C2-C3 -68°; O1-C2-C3-C4 -178°; C2-C3-C4-C5 -92°; C5-C6-C7-Br8 101°; S9-C10-C11-N12 2° | 27.5 |

## OCCc1cc(CBr)sc1/C=N\[C@@H]1C[C@H](B(O)O)c2cocc21

| conformer | shape | ΔE (kJ/mol) |
| --- | --- | --- |
| 1 | H24-O1-C2-C3 -69°; O1-C2-C3-C4 -175°; C2-C3-C4-C5 86°; C5-C6-C7-Br8 100°; S9-C10-C11-N12 24°; hydrogen bond O17-H···N12 1.87 Å | 0.0 |
| 2 | H24-O1-C2-C3 -65°; O1-C2-C3-C4 65°; C2-C3-C4-C5 86°; C5-C6-C7-Br8 -96°; S9-C10-C11-N12 -12° | 8.8 |
| 3 | H24-O1-C2-C3 74°; O1-C2-C3-C4 61°; C2-C3-C4-C5 -93°; C5-C6-C7-Br8 97°; S9-C10-C11-N12 46° | 8.9 |
| 4 | H24-O1-C2-C3 77°; O1-C2-C3-C4 65°; C2-C3-C4-C5 77°; C5-C6-C7-Br8 68°; S9-C10-C11-N12 53° | 21.2 |
| 5 | H24-O1-C2-C3 72°; O1-C2-C3-C4 175°; C2-C3-C4-C5 -98°; C5-C6-C7-Br8 99°; S9-C10-C11-N12 24° | 21.6 |

## OCCc1cc(CO)ns1

| conformer | shape | ΔE (kJ/mol) |
| --- | --- | --- |
| 1 | H11-O1-C2-C3 64°; O1-C2-C3-C4 -62°; C2-C3-C4-C5 89°; C5-C6-C7-O8 -178°; C6-C7-O8-H19 -4°; hydrogen bond O8-H···N9 2.06 Å | 0.0 |
| 2 | H11-O1-C2-C3 -67°; O1-C2-C3-C4 66°; C2-C3-C4-C5 91°; C5-C6-C7-O8 -178°; C6-C7-O8-H19 -3°; hydrogen bond O8-H···N9 2.06 Å | 0.5 |
| 3 | H11-O1-C2-C3 175°; O1-C2-C3-C4 -68°; C2-C3-C4-C5 65°; C5-C6-C7-O8 -180°; C6-C7-O8-H19 -1°; hydrogen bond O8-H···N9 2.05 Å | 3.2 |
| 4 | H11-O1-C2-C3 -179°; O1-C2-C3-C4 -178°; C2-C3-C4-C5 98°; C5-C6-C7-O8 -178°; C6-C7-O8-H19 -3°; hydrogen bond O8-H···N9 2.06 Å | 4.5 |
| 5 | H11-O1-C2-C3 60°; O1-C2-C3-C4 -63°; C2-C3-C4-C5 89°; C5-C6-C7-O8 -14°; C6-C7-O8-H19 177° | 6.7 |